Isomers (calculated, isolated molecules, 298.15 K)

C10H14O2 (±0.02 eV):

isomer,ΔH relative to the lowest isomer listed (eV)
CC#C[C@@H]1CC[C@H](CC(=O)O)C1,0.000
CC(=O)C/C=C/C=C/CC(C)=O,0.158
CC(=O)OC1=C[C@@H](C2CCC2)C1,1.058
C=CO[C@@H](/C=C/C(C)=O)C(=C)C,1.161
CC#CCC(=O)OCC1CCC1,1.359
CC#C[C@@H](O)CC(=O)CC1CC1,1.815

C12H18FN3O2S2 (±0.013 eV):

isomer,ΔH relative to the lowest isomer listed (eV)
COC(=O)[C@@H]1[C@@H](C)[C@@](C)(CNc2nncs2)CS[C@@H]1F,0.000
COC(=O)[C@@H]1[C@@H](F)SC[C@](C)(CNc2nncs2)[C@H]1C,0.037
COC(=O)[C@@H]1[C@H](F)SC[C@](C)(CNc2nncs2)[C@@H]1C,0.078

C10H10F3NS (±0.011 eV):

isomer,ΔH relative to the lowest isomer listed (eV)
C=C[C@@H](N/C=C\c1cccs1)C(F)(F)F,0.000
C=C[C@@H](N/C=C/c1cccs1)C(F)(F)F,0.042

C10H22NOP (±0.01 eV):

isomer,ΔH relative to the lowest isomer listed (eV)
CO/C(CP(C)C)=N/CC(C)(C)C,0.000
CO/C(CP(C)C)=N\CC(C)(C)C,0.169

C4H11N3O (±0.016 eV):

isomer,ΔH relative to the lowest isomer listed (eV)
NCC(CN)C(N)=O,0.000
C[C@@H](N)C(=O)NCN,0.044
NCCNC(=O)CN,0.278
CC(C)NC(=O)NN,0.579
N=C(CN)OCCN,1.019
NN[C@@H]1CCNCO1,1.844
NCC/C(CN)=N/O,2.254
N[C@@H]1CN[C@H](NO)C1,2.311

C9H17NO (±0.02 eV):

isomer,ΔH relative to the lowest isomer listed (eV)
C=C[C@@H](N/C=C\O)C(C)(C)C,0.000
C=C(C)/C=C/N(C)CCCO,0.109
C=C[C@@H](N/C=C/C(C)C)OC,0.427
C=CCCN(C)/C=C/COC,0.909
COCCN(C)/C=C/C1CC1,1.184